A distorted molecule: calculated positions (bohr) and forces (hartree/bohr, ±0.00018); atoms in the order of the SMILES, hydrogens last

# COC(CC#N)(Cc1ccccc1)OC

Energy above the relaxed shape: 0.3453 hartree

atom x y z Fx Fy Fz
C1 1.566 -5.533 -2.443 -0.0171 0.0055 -0.0882
O2 -0.242 -3.346 -3.256 0.0449 -0.0769 0.0328
C3 -0.508 -1.687 -1.241 -0.0037 -0.0071 -0.0135
C4 -2.448 -0.045 -2.637 -0.0370 0.0516 0.1046
C5 -1.101 1.359 -4.357 0.0252 0.0409 -0.1457
N6 -0.416 2.179 -6.353 -0.0113 -0.0162 0.0698
C7 2.225 -0.332 -0.489 -0.0856 -0.0481 -0.0271
C8 1.328 1.950 1.274 0.1050 -0.0756 -0.2625
C9 1.279 1.326 3.487 -0.0466 0.0568 0.2170
C10 0.969 3.700 4.810 0.0015 0.0174 0.1099
C11 1.595 6.324 4.057 -0.0211 -0.1725 -0.0416
C12 1.997 6.191 1.453 -0.0101 0.1250 -0.0319
C13 1.974 4.087 -0.024 -0.0182 0.0266 0.0420
O14 -1.472 -2.822 0.969 0.0068 -0.0204 -0.0030
C15 -3.742 -4.253 0.733 0.0441 0.2399 -0.2415
H16 1.280 -6.930 -4.161 -0.0090 0.0147 0.0464
H17 3.411 -4.863 -3.180 -0.0015 0.0000 0.0320
H18 1.243 -6.258 -0.488 0.0068 0.0099 -0.0226
H19 -4.385 -0.733 -3.177 0.0316 -0.0036 -0.0017
H20 -2.879 1.553 -1.187 -0.0045 -0.0237 -0.0127
H21 3.143 -2.089 0.382 -0.0021 0.0377 -0.0067
H22 2.824 0.057 -2.513 0.0082 0.0024 0.0332
H23 0.907 -0.444 4.335 0.0020 -0.0130 0.0041
H24 0.262 3.606 6.989 0.0193 -0.0013 -0.0506
H25 0.982 7.393 5.506 -0.0072 0.0626 0.0286
H26 1.858 8.166 0.507 0.0189 -0.0336 0.0079
H27 2.337 3.869 -1.960 0.0034 0.0149 -0.0200
H28 -4.106 -5.196 -0.885 0.0043 -0.0401 -0.0481
H29 -4.253 -4.772 2.166 -0.0861 -0.1185 0.2833
H30 -5.507 -2.318 0.457 0.0392 -0.0554 0.0060